Acidities, computed (isolated molecules, 298.15 K, ±2 kJ/mol)

**CC(=O)OCSCO**

ion formed: atom; deprotonation enthalpy (kJ/mol)
[CH2-]C(=O)OCSCO: C; 1486

**N#Cc1cccc(C(=O)CC(F)(F)F)c1**

N#Cc1cccc(C(=O)[CH-]C(F)(F)F)c1: C; 1402

**CS(=O)(=O)c1nc(C(F)(F)F)cs1**

[CH2-]S(=O)(=O)c1nc(C(F)(F)F)cs1: C; 1462

**CC(C)(C)CC(=O)SCC(=O)O**

CC(C)(C)CC(=O)SCC(=O)[O-]: O; 1404
CC(C)(C)[CH-]C(=O)SCC(=O)O: C; 1414
CC(C)(C)CC(=O)S[CH-]C(=O)O: C; 1469

**COc1cnccc1S**

COc1cnccc1[S-]: S; 1395